Vibrations of CC(=O)Nc1ncccc1/C=N\[C@H]1CCNCCS1, C13H18N4OS (computed, isolated molecules, harmonic)

Frequencies (harmonic, cm-1): 26, 35, 52, 62, 81, 101, 107, 162, 174, 190, 205, 227, 256, 273, 292, 316, 358, 367, 411, 419, 432, 482, 494, 541, 550, 556, 573, 582, 649, 669, 689, 716, 729, 755, 775, 799, 823, 831, 867, 881, 901, 930, 957, 970, 974, 992, 1019, 1029, 1041, 1064, 1066, 1089, 1094, 1122, 1126, 1185, 1199, 1220, 1224, 1256, 1260, 1267, 1287, 1319, 1328, 1340, 1343, 1359, 1382, 1390, 1399, 1413, 1424, 1445, 1447, 1462, 1479, 1482, 1483, 1490, 1497, 1504, 1533, 1624, 1638, 1683, 1756, 2969, 3007, 3027, 3033, 3052, 3068, 3070, 3078, 3091, 3101, 3114, 3152, 3172, 3175, 3180, 3219, 3467, 3568
Zero-point energy: 805 kJ/mol
Entropy at 298.15 K (vibrations below 60 cm^-1 counted as 60): 568.4 J/(mol K)
Rotational constants (GHz): 0.459, 0.289, 0.227